**Computed heats of reaction (gas phase, 298.15 K, ±0.7 kcal/mol)**

reaction: reaction enthalpy (kcal/mol)
C#CCCC(=O)C(C)=O + propane, CCC ⇌ C#CCCC(=O)C(=O)CCC + methane, C: -2.8
C#CCCC(O)(OC)C(=O)CCC ⇌ C#CCCC(=O)C(=O)CCC + methanol, CO: 13.3
C#CCCC(=O)C(CCC)=NO + water, O ⇌ C#CCCC(=O)C(=O)CCC + hydroxylamine, NO: 13.4
C#CCCC(O)(C#N)C(=O)CCC ⇌ C#CCCC(=O)C(=O)CCC + hydrogen cyanide, C#N: 13.9